# Tautomers (computed, isolated molecules, 298.15 K, machine-learned potential, ±1.2 kJ/mol)

tautomer A: tautomer B, ΔH (A to B) (kJ/mol), ΔG (A to B) (kJ/mol), B at equilibrium (%)
C=CC(=C)N: C=CC(C)=N, -13, -14, >99
C=CC=C(C)N: C=CCC(C)=N, 10, 8, 4
C=CCC(=C)N: C=CCC(C)=N, -12, -15, >99
CC#CC(N)=CC(F)F: CC#CC(=N)CC(F)F, -5, -5, 88
C=C(N)C#CC: CC#CC(C)=N, -17, -18, >99